Calculated positions (Å) and forces (meV/Å, ±9), distorted molecules. Atoms in the order of the SMILES, hydrogens last

# CN(C)C(=O)C(=O)c1cccs1

Energy above the relaxed shape: 1465 meV

{"atoms": ["C", "N", "C", "C", "O", "C", "O", "C", "C", "C", "C", "S", "H", "H", "H", "H", "H", "H", "H", "H", "H"],
 "positions": [[2.342, 0.035, 1.107], [1.783, -0.723, 0.003], [2.742, -1.314, -0.908], [0.47, -0.952, -0.198], [0.011, -1.57, -1.149], [-0.505, -0.454, 0.873], [-0.343, -0.747, 2.043], [-1.652, 0.316, 0.402], [-1.995, 0.674, -0.882], [-3.176, 1.45, -0.924], [-3.523, 1.548, 0.274], [-2.776, 0.923, 1.554], [3.1, 0.712, 0.715], [1.578, 0.615, 1.609], [2.807, -0.63, 1.835], [3.402, -1.991, -0.365], [3.347, -0.533, -1.371], [2.205, -1.862, -1.673], [-1.428, 0.358, -1.743], [-3.623, 1.827, -1.83], [-4.591, 2.208, 0.579]],
 "forces": [[2.0, -33.0, -39.0], [7.0, 23.0, 14.0], [40.0, 21.0, -2.0], [-11.0, -11.0, 47.0], [17.0, -13.0, -8.0], [6.0, 11.0, -239.0], [-29.0, 16.0, 71.0], [1094.0, -698.0, -84.0], [1147.0, -684.0, -564.0], [2989.0, -1313.0, -6000.0], [-10057.0, 5901.0, 6031.0], [1724.0, -1265.0, 1275.0], [-2.0, 3.0, 2.0], [-11.0, 11.0, 7.0], [-1.0, 0.0, 8.0], [-4.0, 0.0, -3.0], [-5.0, -11.0, 5.0], [-8.0, -13.0, -11.0], [97.0, -63.0, 48.0], [-127.0, 62.0, 264.0], [3135.0, -1943.0, -825.0]]}

# O=C(/C=C\[C@H](O)[C@@H]1CO1)c1cccs1

Energy above the relaxed shape: 6318 meV

{"atoms": ["O", "C", "C", "C", "C", "O", "C", "C", "O", "C", "C", "C", "C", "S", "H", "H", "H", "H", "H", "H", "H", "H", "H", "H"],
 "positions": [[-0.078, -1.272, 0.697], [0.797, -0.583, 0.127], [0.487, 0.747, -0.532], [-0.876, 1.134, -0.821], [-2.13, 0.665, -0.385], [-2.939, 1.086, -1.311], [-2.471, 0.817, 1.075], [-3.773, 0.898, 1.559], [-3.11, 2.0, 1.307], [1.959, -1.35, -0.108], [2.994, -0.76, -0.887], [4.268, -1.419, -0.647], [4.107, -2.64, 0.078], [2.403, -2.503, 0.664], [1.359, 1.414, -0.918], [-0.774, 2.33, -0.987], [-1.932, -0.599, -0.61], [-3.629, 1.768, -0.928], [-1.731, 0.47, 1.846], [-4.076, 0.562, 2.463], [-4.464, 0.674, 0.883], [3.283, 0.188, -1.457], [5.203, -1.282, -1.2], [4.75, -3.324, 0.327]],
 "forces": [[-333.0, 1787.0, 268.0], [-3653.0, -1247.0, -654.0], [-1560.0, 320.0, -671.0], [8196.0, 4587.0, 2115.0], [2367.0, -7075.0, 1291.0], [-6762.0, 3582.0, -1527.0], [3907.0, -1841.0, -50.0], [-1860.0, -2728.0, -264.0], [1447.0, 5858.0, 710.0], [896.0, 11665.0, -7847.0], [4270.0, 680.0, -59.0], [-1242.0, -2895.0, -488.0], [-5703.0, 7001.0, -1434.0], [4784.0, -11630.0, 6532.0], [-1856.0, -1352.0, 849.0], [-879.0, -2780.0, -515.0], [-931.0, 2794.0, 1034.0], [2093.0, -1884.0, -1009.0], [-250.0, 638.0, -1259.0], [-231.0, -378.0, 3289.0], [-3280.0, -796.0, -2879.0], [-2115.0, -1036.0, 771.0], [-470.0, 522.0, 264.0], [3161.0, -3792.0, 1535.0]]}